## Calculated conformers of C[Si](C)(C)ONc1nncnc1Cl (gas phase, atoms numbered as in the SMILES, hydrogens last, from a machine-learned potential, ±0.004 eV)

conformer  shape                                                   relative energy (eV)
1          C1-Si2-O5-N6 -65°; Si2-O5-N6-C7 -112°; O5-N6-C7-N8 26°  0.000
2          C1-Si2-O5-N6 180°; Si2-O5-N6-C7 153°; O5-N6-C7-N8 126°  0.076
3          C1-Si2-O5-N6 -178°; Si2-O5-N6-C7 87°; O5-N6-C7-N8 12°   0.159
4          C1-Si2-O5-N6 169°; Si2-O5-N6-C7 69°; O5-N6-C7-N8 -130°  0.205